**Computed electron affinities of radicals (isolated molecules, 298.15 K, from a machine-learned potential, ±0.5 kcal/mol)**

{"radical": "COC(=O)[C](C)CC(C)(C)C", "anion": "COC(=O)[C-](C)CC(C)(C)C", "electron_affinity_kcal_per_mol": 34.0}